Calculated reaction enthalpies from bond strengths (isolated molecules, 298.15 K, bond dissociation enthalpies in kJ/mol, ±2 kJ/mol)

Cc1ccc(C=O)nc1 + hydrogen bromide, Br → O=Cc1ccc(Br)cn1 + methane, C; broken C-C in Cc1ccc(C=O)nc1 438.3, Br-H in hydrogen bromide, Br 364.7; formed C-Br in O=Cc1ccc(Br)cn1 342.3, C-H in methane, C 438.0; ΔH 803.0 - 780.3 = 22.7 kJ/mol